Enthalpies of homolysis, calculated (gas phase, 298.15 K, ±0.5 kcal/mol):

N#Cc1ncccc1CO:

{"bond": "C-C", "radicals_formed": "[C]#N + OCc1[c]nccc1", "enthalpy_of_homolysis_kcal_per_mol": 126.6}
{"bond": "C-C", "radicals_formed": "N#Cc1[c]cccn1 + [CH2]O", "enthalpy_of_homolysis_kcal_per_mol": 101.9}
{"bond": "C-O", "radicals_formed": "[CH2]c1cccnc1C#N + hydroxyl radical ([OH])", "enthalpy_of_homolysis_kcal_per_mol": 81.4}
{"bond": "C-H", "radicals_formed": "N#Cc1n[c]ccc1CO + hydrogen atom ([H])", "enthalpy_of_homolysis_kcal_per_mol": 108.7}
{"bond": "C-H", "radicals_formed": "N#Cc1nc[c]cc1CO + hydrogen atom ([H])", "enthalpy_of_homolysis_kcal_per_mol": 113.6}
{"bond": "C-H", "radicals_formed": "N#Cc1ncc[c]c1CO + hydrogen atom ([H])", "enthalpy_of_homolysis_kcal_per_mol": 114.4}
{"bond": "C-H", "radicals_formed": "N#Cc1ncccc1[CH]O + hydrogen atom ([H])", "enthalpy_of_homolysis_kcal_per_mol": 81.8}
{"bond": "O-H", "radicals_formed": "N#Cc1ncccc1C[O] + hydrogen atom ([H])", "enthalpy_of_homolysis_kcal_per_mol": 105.5}

N#CC=C[SiH3]:

{"bond": "C-C", "radicals_formed": "[C]#N + [CH]=C[SiH3]", "enthalpy_of_homolysis_kcal_per_mol": 128.4}
{"bond": "C-Si", "radicals_formed": "[CH]=CC#N + [SiH3]", "enthalpy_of_homolysis_kcal_per_mol": 99.0}
{"bond": "C-H", "radicals_formed": "N#C[C]=C[SiH3] + hydrogen atom ([H])", "enthalpy_of_homolysis_kcal_per_mol": 103.4}
{"bond": "C-H", "radicals_formed": "N#CC=[C][SiH3] + hydrogen atom ([H])", "enthalpy_of_homolysis_kcal_per_mol": 105.4}
{"bond": "Si-H", "radicals_formed": "N#CC=C[SiH2] + hydrogen atom ([H])", "enthalpy_of_homolysis_kcal_per_mol": 89.8}